**Vibrations of CP(C)c1ccc(C(C)(C)C)c2nc(C=O)cc(OC(F)(F)F)c12, C17H19F3NO2P (calculated, isolated molecules, harmonic)**

Harmonic vibrations (cm^-1): 16, 44, 49, 65, 72, 79, 99, 107, 122, 148, 168, 178, 187, 201, 213, 222, 236, 242, 248, 266, 286, 296, 304, 323, 345, 355, 363, 378, 384, 405, 433, 446, 470, 521, 530, 554, 563, 574, 605, 632, 639, 656, 671, 686, 691, 723, 754, 766, 820, 834, 838, 861, 876, 884, 913, 920, 928, 944, 950, 951, 962, 971, 976, 1016, 1018, 1051, 1056, 1121, 1164, 1179, 1214, 1222, 1240, 1243, 1249, 1266, 1295, 1308, 1314, 1330, 1333, 1355, 1372, 1384, 1391, 1394, 1397, 1425, 1469, 1471, 1480, 1483, 1483, 1488, 1502, 1502, 1507, 1518, 1534, 1546, 1609, 1624, 1640, 1762, 2976, 3025, 3029, 3031, 3033, 3035, 3098, 3100, 3108, 3112, 3112, 3116, 3127, 3150, 3156, 3158, 3211, 3227, 3238
Zero-point energy: 872.9 kJ/mol
Entropy at 298.15 K (vibrations below 60 cm^-1 counted as 60): 672.6 J/(mol K)
Rotational constants (GHz): 0.282, 0.187, 0.126